# Computed heats of reaction (isolated molecules, 298.15 K, machine-learned potential, ±0.9 kcal/mol)

reaction	type	ΔH (kcal/mol)	ΔG (kcal/mol)
N#Cc1ccc(-c2ccc(Br)cc2)cc1 + nitric acid, O[N+](=O)[O-] -> N#Cc1ccc(-c2ccc(Br)cc2)c([N+](=O)[O-])c1 + water, O	nitration of the aromatic ring with nitric acid	-23.2	-22.1
N#Cc1ccc(-c2ccc(Br)cc2)cc1 + chlorine, ClCl -> N#Cc1ccc(-c2ccc(Br)cc2)c(Cl)c1 + hydrogen chloride, Cl	chlorination of the aromatic ring	-26.4	-26.1
N#Cc1ccc(-c2ccc(Br)cc2)cc1 + chlorine, ClCl -> N#Cc1ccc(-c2ccc(Br)cc2Cl)cc1 + hydrogen chloride, Cl	chlorination of the aromatic ring	-26.8	-26.6
N#Cc1ccc(-c2ccc(Br)cc2)cc1 + hydrogen chloride, Cl -> N#Cc1ccc(-c2ccc(Cl)cc2)cc1 + hydrogen bromide, Br	exchange of bromine for chlorine	1.1	1.0